Reaction thermochemistry, computed (gas phase, 298.15 K, machine-learned potential, ±3 kJ/mol):

reaction: type, heat of reaction (kJ/mol)
C=C(C)CC(=O)Cl + BrBr (bromine) ⇌ CC(Br)(CBr)CC(=O)Cl: addition of bromine to the C=C bond, -116.6
C=C(C)CC(=O)Cl + O (water) ⇌ C=C(C)CC(=O)O + Cl (hydrogen chloride): hydrolysis of the acyl chloride, -38.1
C=C(C)CC(=O)Cl + Cl (hydrogen chloride) ⇌ CC(CCl)CC(=O)Cl: addition of hydrogen chloride to the C=C bond, -58.9
C=C(C)CC(=O)Cl + O (water) ⇌ CC(C)(O)CC(=O)Cl: addition of water to the C=C bond, -61.0
O=[N+]([O-])c1cc(F)ccn1 + O[N+](=O)[O-] (nitric acid) ⇌ O=[N+]([O-])c1nccc(F)c1[N+](=O)[O-] + O (water): nitration of the aromatic ring with nitric acid, -57.0
O=[N+]([O-])c1cc(F)ccn1 + ClCl (chlorine) ⇌ O=[N+]([O-])c1cc(F)cc(Cl)n1 + Cl (hydrogen chloride): chlorination of the aromatic ring, -119.3
O=[N+]([O-])c1cc(F)ccn1 + O[N+](=O)[O-] (nitric acid) ⇌ O=[N+]([O-])c1cc(F)cc([N+](=O)[O-])n1 + O (water): nitration of the aromatic ring with nitric acid, -101.2
O=[N+]([O-])c1cc(F)ccn1 + 3 [H][H] (hydrogen) ⇌ Nc1cc(F)ccn1 + 2 O (water): reduction of the nitro group with hydrogen, -499.2
Cc1cccc(C2CO2)c1 + ClCl (chlorine) ⇌ Cc1cccc(C2(Cl)CO2)c1 + Cl (hydrogen chloride): chlorination of a saturated carbon, -126.1
Cc1cccc(C2CO2)c1 + ClCl (chlorine) ⇌ Cc1ccc(Cl)c(C2CO2)c1 + Cl (hydrogen chloride): chlorination of the aromatic ring, -122.2
Cc1cccc(C2CO2)c1 + ClCl (chlorine) ⇌ Cc1cccc(C2OC2Cl)c1 + Cl (hydrogen chloride): chlorination of a saturated carbon, -129.9
Cc1cccc(C2CO2)c1 + O[N+](=O)[O-] (nitric acid) ⇌ Cc1cc(C2CO2)ccc1[N+](=O)[O-] + O (water): nitration of the aromatic ring with nitric acid, -120.0
CSC1CCC=CC1C=O + Br (hydrogen bromide) ⇌ CSC1CCCC(Br)C1C=O: addition of hydrogen bromide to the C=C bond, -70.3
CSC1CCC=CC1C=O + Br (hydrogen bromide) ⇌ CSC1CCC(Br)CC1C=O: addition of hydrogen bromide to the C=C bond, -74.3
CSC1CCC=CC1C=O + OO (hydrogen peroxide) ⇌ CS(=O)C1CCC=CC1C=O + O (water): oxidation of the sulfur atom with hydrogen peroxide, -213.4
CSC1CCC=CC1C=O + O (water) ⇌ CSC1CCC=CC1C(O)O: hydration of the carbonyl group, -36.3
c1ccc(CC2COC(C3CC3)C2)cc1 + ClCl (chlorine) ⇌ Clc1ccc(CC2COC(C3CC3)C2)cc1 + Cl (hydrogen chloride): chlorination of the aromatic ring, -123.1
c1ccc(CC2COC(C3CC3)C2)cc1 + ClCl (chlorine) ⇌ ClC1CC1C1CC(Cc2ccccc2)CO1 + Cl (hydrogen chloride): chlorination of a saturated carbon, -121.0
c1ccc(CC2COC(C3CC3)C2)cc1 + ClCl (chlorine) ⇌ Clc1ccccc1CC1COC(C2CC2)C1 + Cl (hydrogen chloride): chlorination of the aromatic ring, -126.0
c1ccc(CC2COC(C3CC3)C2)cc1 + O[N+](=O)[O-] (nitric acid) ⇌ O=[N+]([O-])c1cccc(CC2COC(C3CC3)C2)c1 + O (water): nitration of the aromatic ring with nitric acid, -128.5
N#CCNS(=O)(=O)c1cccc(S)c1 + O[N+](=O)[O-] (nitric acid) ⇌ N#CCNS(=O)(=O)c1cc(S)cc([N+](=O)[O-])c1 + O (water): nitration of the aromatic ring with nitric acid, -115.7
N#CCNS(=O)(=O)c1cccc(S)c1 + ClCl (chlorine) ⇌ N#CCNS(=O)(=O)c1ccc(Cl)c(S)c1 + Cl (hydrogen chloride): chlorination of the aromatic ring, -113.6
N#CCNS(=O)(=O)c1cccc(S)c1 + O (water) ⇌ NC(=O)CNS(=O)(=O)c1cccc(S)c1: addition of water to the C≡N bond, -94.7
N#CCNS(=O)(=O)c1cccc(S)c1 + ClCl (chlorine) ⇌ N#CC(Cl)NS(=O)(=O)c1cccc(S)c1 + Cl (hydrogen chloride): chlorination of a saturated carbon, -101.6
Fc1nc2ccc(Br)cc2[nH]1 + Cl (hydrogen chloride) ⇌ Fc1nc2ccc(Cl)cc2[nH]1 + Br (hydrogen bromide): exchange of bromine for chlorine, 4.7
Fc1nc2ccc(Br)cc2[nH]1 + ClCl (chlorine) ⇌ Fc1nc2c(Cl)cc(Br)cc2[nH]1 + Cl (hydrogen chloride): chlorination of the aromatic ring, -113.8
Fc1nc2ccc(Br)cc2[nH]1 + O[N+](=O)[O-] (nitric acid) ⇌ O=[N+]([O-])c1cc2nc(F)[nH]c2cc1Br + O (water): nitration of the aromatic ring with nitric acid, -92.0
Fc1nc2ccc(Br)cc2[nH]1 + O[N+](=O)[O-] (nitric acid) ⇌ O=[N+]([O-])c1c(Br)ccc2nc(F)[nH]c12 + O (water): nitration of the aromatic ring with nitric acid, -104.1
OC(CF)C1CCC1 + ClCl (chlorine) ⇌ OC(C(F)Cl)C1CCC1 + Cl (hydrogen chloride): chlorination of a saturated carbon, -129.9
OC(CF)C1CCC1 + C (methane) ⇌ CC(O)C1CCC1 + CF (fluoromethane): exchange of groups with methane, 24.1
OC(CF)C1CCC1 + C (methane) ⇌ CC1CCC1 (methylcyclobutane) + OCCF: exchange of groups with methane, 27.9
OC(CF)C1CCC1 + [H][H] (hydrogen) ⇌ CCCCC(O)CF: opening of the four-membered ring with hydrogen, -140.4
CC(C)(C)CCCCCF + ClCl (chlorine) ⇌ CC(C)(C)C(Cl)CCCCF + Cl (hydrogen chloride): chlorination of a saturated carbon, -133.3
CC(C)(C)CCCCCF + C (methane) ⇌ CCCCCC(C)(C)C + CF (fluoromethane): exchange of groups with methane, 22.9
CC(C)(C)CCCCCF + C (methane) ⇌ CCCCC(C)(C)C + CCF: exchange of groups with methane, 7.3
CC(C)(C)CCCCCF + ClCl (chlorine) ⇌ CC(C)(C)CCCC(Cl)CF + Cl (hydrogen chloride): chlorination of a saturated carbon, -131.7
CCC(Cl)Cc1ccccc1 + C (methane) ⇌ CCCCl + CCc1ccccc1 (ethylbenzene): exchange of groups with methane, 25.9
CCC(Cl)Cc1ccccc1 + O (water) ⇌ CCC(O)Cc1ccccc1 + Cl (hydrogen chloride): exchange of chlorine for hydroxyl, 18.5
CCC(Cl)Cc1ccccc1 + ClCl (chlorine) ⇌ CCC(Cl)(Cl)Cc1ccccc1 + Cl (hydrogen chloride): chlorination of a saturated carbon, -117.2
CCC(Cl)Cc1ccccc1 + O[N+](=O)[O-] (nitric acid) ⇌ CCC(Cl)Cc1cccc([N+](=O)[O-])c1 + O (water): nitration of the aromatic ring with nitric acid, -127.9
OCCCCCc1ccccc1 ⇌ C=CCCCc1ccccc1 + O (water): loss of water, 31.5
OCCCCCc1ccccc1 + ClCl (chlorine) ⇌ OCCCCC(Cl)c1ccccc1 + Cl (hydrogen chloride): chlorination of a saturated carbon, -127.7
OCCCCCc1ccccc1 + ClCl (chlorine) ⇌ OCCC(Cl)CCc1ccccc1 + Cl (hydrogen chloride): chlorination of a saturated carbon, -134.1
OCCCCCc1ccccc1 + O[N+](=O)[O-] (nitric acid) ⇌ O=[N+]([O-])c1ccc(CCCCCO)cc1 + O (water): nitration of the aromatic ring with nitric acid, -132.2
C#CN1CC(N)CC1=O + ClCl (chlorine) ⇌ C#CN1CC(N)(Cl)CC1=O + Cl (hydrogen chloride): chlorination of a saturated carbon, -142.6
C#CN1CC(N)CC1=O + ClCl (chlorine) ⇌ C#CN1CC(N)C(Cl)C1=O + Cl (hydrogen chloride): chlorination of a saturated carbon, -115.2
C#CN1CC(N)CC1=O + [H][H] (hydrogen) ⇌ C=CN1CC(N)CC1=O: hydrogenation of the C#C bond to C=C, -216.4